## Computed conformers of CNC(=O)[C@H](N)C(F)(F)F (isolated molecules, atoms numbered as in the SMILES, hydrogens last, machine-learned potential, ±0.1 kcal/mol)

conformer: shape | ΔE (kcal/mol)
- 1: C1-N2-C3-O4 3°; N2-C3-C5-N6 -16°; C3-C5-N6-H16 -75°; C3-C5-C7-F8 58° | 0.00
- 2: C1-N2-C3-O4 4°; N2-C3-C5-N6 173°; C3-C5-N6-H16 133°; C3-C5-C7-F8 175°; hydrogen bond N6-H···O4 2.06 Å | 0.45
- 3: C1-N2-C3-O4 -2°; N2-C3-C5-N6 26°; C3-C5-N6-H16 -173°; C3-C5-C7-F8 179° | 0.58
- 4: C1-N2-C3-O4 -4°; N2-C3-C5-N6 84°; C3-C5-N6-H16 -53°; C3-C5-C7-F8 -169° | 2.63
- 5: C1-N2-C3-O4 -174°; N2-C3-C5-N6 -144°; C3-C5-N6-H16 -44°; C3-C5-C7-F8 60° | 3.53

17
CNC(=O)[C@H](N)C(F)(F)F conformer 1, 0.00 kcal/mol
C 1.404 -2.352 -0.272
N 0.380 -1.368 0.003
C 0.698 -0.067 0.130
O 1.819 0.380 -0.018
C -0.487 0.830 0.517
N -1.760 0.168 0.300
C -0.401 2.174 -0.198
F -0.373 2.013 -1.527
F -1.500 2.900 0.080
F 0.645 2.900 0.160
H 2.070 -1.971 -1.041
H 0.931 -3.266 -0.620
H 1.998 -2.570 0.615
H -0.564 -1.634 0.222
H -0.380 1.046 1.581
H -1.976 0.140 -0.688
H -2.504 0.677 0.755

17
CNC(=O)[C@H](N)C(F)(F)F conformer 2, 0.45 kcal/mol
C -2.383 -0.100 1.202
N -1.027 -0.393 0.780
C -0.263 0.576 0.246
O -0.634 1.732 0.153
C 1.160 0.183 -0.202
N 1.762 1.294 -0.893
C 1.164 -1.027 -1.128
F 2.389 -1.274 -1.583
F 0.766 -2.145 -0.475
F 0.356 -0.876 -2.172
H -2.383 0.753 1.875
H -3.017 0.137 0.350
H -2.780 -0.968 1.718
H -0.709 -1.343 0.753
H 1.711 -0.132 0.689
H 2.701 1.471 -0.576
H 1.188 2.114 -0.737

17
CNC(=O)[C@H](N)C(F)(F)F conformer 3, 0.58 kcal/mol
C 1.256 0.619 2.248
N 0.703 0.001 1.063
C -0.477 0.399 0.556
O -1.185 1.260 1.045
C -0.889 -0.323 -0.733
N -0.286 -1.644 -0.825
C -0.442 0.486 -1.940
F -0.786 -0.154 -3.072
F -1.015 1.682 -1.967
F 0.880 0.660 -1.976
H 2.331 0.465 2.259
H 0.825 0.199 3.155
H 1.042 1.684 2.230
H 1.196 -0.720 0.565
H -1.981 -0.307 -0.752
H -0.480 -2.056 -1.728
H -0.692 -2.252 -0.127

17
CNC(=O)[C@H](N)C(F)(F)F conformer 4, 2.63 kcal/mol
C -2.085 -0.970 -1.174
N -1.085 -0.280 -0.383
C 0.227 -0.505 -0.610
O 0.625 -1.327 -1.418
C 1.242 0.219 0.283
N 1.486 -0.467 1.540
C 0.907 1.668 0.576
F 1.920 2.306 1.145
F -0.151 1.778 1.408
F 0.589 2.323 -0.546
H -2.030 -0.673 -2.221
H -3.067 -0.729 -0.780
H -1.925 -2.043 -1.118
H -1.365 0.474 0.215
H 2.167 0.238 -0.288
H 0.614 -0.657 2.018
H 1.930 -1.355 1.354